## Reaction enthalpies from bond strengths (calculated, gas phase, 298.15 K, bond dissociation enthalpies in kJ/mol, from a machine-learned potential, ±3 kJ/mol)

CCc1cccc(C(=O)CC(=O)OC)c1 + N → COC(=O)CN + CCc1cccc(C=O)c1: ΔH 54.5 kJ/mol
  broken: C-C in CCc1cccc(C(=O)CC(=O)OC)c1 330.6, N-H in N 448.6
  formed: C-N in COC(=O)CN 344.8, C-H in CCc1cccc(C=O)c1 379.9

CCc1cccc(C(=O)CC(F)(F)F)c1 + ClCl → CCl + O=C(CC(F)(F)F)c1cccc(CCl)c1: ΔH -79.3 kJ/mol
  broken: C-C in CCc1cccc(C(=O)CC(F)(F)F)c1 327.7, Cl-Cl in ClCl 242.0
  formed: C-Cl in CCl 349.7, C-Cl in O=C(CC(F)(F)F)c1cccc(CCl)c1 299.3

CCc1cccc(C(=O)CC2CC2)c1 + [H][H] → O=C(CC1CC1)c1ccccc1 + CC: ΔH -30.3 kJ/mol
  broken: C-C in CCc1cccc(C(=O)CC2CC2)c1 428.4, H-H in [H][H] 435.4
  formed: C-H in O=C(CC1CC1)c1ccccc1 471.3, C-H in CC 422.8

CCc1cccc(C(=O)CC=O)c1 + Cl → O=CCC(=O)c1cccc(Cl)c1 + CC: ΔH 35.1 kJ/mol
  broken: C-C in CCc1cccc(C(=O)CC=O)c1 430.1, Cl-H in Cl 431.1
  formed: C-Cl in O=CCC(=O)c1cccc(Cl)c1 403.3, C-H in CC 422.8